# Calculated electron affinities of radicals (isolated molecules, 298.15 K, ±1.9 kJ/mol)

radical	anion	electron affinity (kJ/mol)
[C]#CCSCBr	[C-]#CCSCBr	335.8
[C]#CCSCC	[C-]#CCSCC	312.1
[C]#CCSCC#N	[C-]#CCSCC#N	349.7
C#CCS[CH]C#N	C#CCS[CH-]C#N	198.3
[C]#CCSCC(=O)O	[C-]#CCSCC(=O)O	345.0
C#CCS[CH]C(=O)O	C#CCS[CH-]C(=O)O	210.5
C#CCSCC([O])=O	C#CCSCC(=O)[O-]	355.2
[C]#CCSCC(=O)OC	[C-]#CCSCC(=O)OC	322.2
C#CCS[CH]C(=O)OC	C#CCS[CH-]C(=O)OC	191.1
[C]#CCSCC(C)(C)C	[C-]#CCSCC(C)(C)C	321.3
[C]#CCSCC(C)=O	[C-]#CCSCC(C)=O	344.6
C#CCS[CH]C(C)=O	C#CCS[CH-]C(C)=O	199.6
C#CCSCC([CH2])=O	C#CCSCC([CH2-])=O	212.8
[C]#CCSCC(F)(F)F	[C-]#CCSCC(F)(F)F	340.8